Calculated reaction energies (gas phase, 298.15 K, ±3 kJ/mol):

reaction	type	ΔH (kJ/mol)	ΔG (kJ/mol)	log10 K
Cc1cc(F)cc(CO)c1 ⇌ Cc1cc(F)cc(C=O)c1 + hydrogen ([H][H])	loss of hydrogen from the alcohol	59.2	24.5	-4.3
Cc1cc(F)cc(S(C)(=O)=O)c1 + nitric acid (O[N+](=O)[O-]) ⇌ Cc1cc(S(C)(=O)=O)cc(F)c1[N+](=O)[O-] + water (O)	nitration of the aromatic ring with nitric acid	-89.4	-82.5	14.4
Cc1cc(N)cc(Br)c1 + chlorine (ClCl) ⇌ Cc1cc(Br)cc(N)c1Cl + hydrogen chloride (Cl)	chlorination of the aromatic ring	-128.7	-123.4	21.6
Cc1cc(S)cc(C(C)(C)C)c1 + chlorine (ClCl) ⇌ Cc1cc(S)cc(C(C)(C)CCl)c1 + hydrogen chloride (Cl)	chlorination of a saturated carbon	-119.5	-116.3	20.4
Cc1cc(S)cc(C(F)(F)F)c1 + methane (C) ⇌ Cc1cc(C)cc(S)c1 + fluoroform (FC(F)F)	exchange of groups with methane	21.5	10.6	-1.9
Cc1cc(S)cc(CO)c1 ⇌ Cc1cc(S)cc(C=O)c1 + hydrogen ([H][H])	loss of hydrogen from the alcohol	58.6	23.7	-4.1
FC(F)(F)c1cc(S)cc(Cc2ccccc2)c1 + methane (C) ⇌ Cc1cc(S)cc(C(F)(F)F)c1 + toluene (Cc1ccccc1)	exchange of groups with methane	10.6	-7.0	1.2
Fc1cc(Cl)cc(-c2ccccc2)c1 + nitric acid (O[N+](=O)[O-]) ⇌ O=[N+]([O-])c1cccc(-c2cc(F)cc(Cl)c2)c1 + water (O)	nitration of the aromatic ring with nitric acid	-124.6	-117.6	20.6